Computed conformers (isolated molecules, atoms numbered as in the SMILES, hydrogens last, from a machine-learned potential, ±0.004 eV):

C=CCSC=C

| conformer | shape | energy above the lowest (eV) |
| --- | --- | --- |
| 1 | C1-C2-C3-S4 -117°; C2-C3-S4-C5 64°; C3-S4-C5-C6 153° | 0.000 |
| 2 | C1-C2-C3-S4 -120°; C2-C3-S4-C5 -74°; C3-S4-C5-C6 148° | 0.050 |
| 3 | C1-C2-C3-S4 2°; C2-C3-S4-C5 71°; C3-S4-C5-C6 178° | 0.055 |
| 4 | C1-C2-C3-S4 113°; C2-C3-S4-C5 167°; C3-S4-C5-C6 -180° | 0.077 |
| 5 | C1-C2-C3-S4 0°; C2-C3-S4-C5 -180°; C3-S4-C5-C6 179° | 0.116 |

C=CCS/C=C/C#CC

| conformer | shape | energy above the lowest (eV) |
| --- | --- | --- |
| 1 | C1-C2-C3-S4 -116°; C2-C3-S4-C5 65°; C3-S4-C5-C6 154° | 0.000 |
| 2 | C1-C2-C3-S4 118°; C2-C3-S4-C5 72°; C3-S4-C5-C6 -148° | 0.049 |
| 3 | C1-C2-C3-S4 118°; C2-C3-S4-C5 71°; C3-S4-C5-C6 -149° | 0.049 |
| 4 | C1-C2-C3-S4 -3°; C2-C3-S4-C5 -72°; C3-S4-C5-C6 -168° | 0.059 |
| 5 | C1-C2-C3-S4 112°; C2-C3-S4-C5 167°; C3-S4-C5-C6 -176° | 0.079 |

C=CCS/C=C\C#CC

| conformer | shape | energy above the lowest (eV) |
| --- | --- | --- |
| 1 | C1-C2-C3-S4 -119°; C2-C3-S4-C5 64°; C3-S4-C5-C6 179° | 0.000 |
| 2 | C1-C2-C3-S4 -2°; C2-C3-S4-C5 -71°; C3-S4-C5-C6 -180° | 0.043 |
| 3 | C1-C2-C3-S4 120°; C2-C3-S4-C5 75°; C3-S4-C5-C6 -174° | 0.060 |
| 4 | C1-C2-C3-S4 -114°; C2-C3-S4-C5 -169°; C3-S4-C5-C6 178° | 0.067 |
| 5 | C1-C2-C3-S4 0°; C2-C3-S4-C5 -180°; C3-S4-C5-C6 180° | 0.104 |